## Enthalpies of isomers (computed, gas phase, 298.15 K)

### C16H18FNO (±0.8 kcal/mol)

isomer: enthalpy above the lowest of these (kcal/mol)
CC(C)(C[C@H](O)c1ccccc1)c1ccnc(F)c1: 0.0
C=C[C@H]1[C@H]2CC[C@H]2C[C@@H]1C(=O)Nc1ccccc1F: 21.3

### C10H17NO (±0.2 kcal/mol)

C1C[C@H]2CO[C@H]3CCN[C@H]3[C@H]2C1: 0.0
C1C[C@H]2CO[C@H]3CCN[C@@H]3[C@H]2C1: 1.3
C1C[C@H]2CO[C@H]3CCN[C@H]3[C@@H]2C1: 1.8
C1C[C@H]2CO[C@H]3CCN[C@@H]3[C@@H]2C1: 12.7